Reaction energies (calculated, gas phase, 298.15 K, ±0.6 kcal/mol)

reaction: heat of reaction (kcal/mol) | ΔG (kcal/mol)
- CCCCC1COC(=O)C1N → NC1C(=O)OCC1C1CCC1 + hydrogen, [H][H]: 33.8 | 26.7